Bond dissociation enthalpies (calculated, isolated molecules, 298.15 K, some bonds left out, machine-learned potential, ±0.5 kcal/mol)

**C=CCN=C(CCC#N)OC**

bond	radicals formed	bond dissociation enthalpy (kcal/mol)
C-N	[CH2]C=C + COC(=[N])CCC#N	66.3
C-O	C=CCN=C([O])CCC#N + [CH3]	74.1
C-C	[CH2]C(=NCC=C)OC + [CH2]C#N	76.4
C-H	C=C[CH]N=C(CCC#N)OC + [H]	78.0
C-C	[CH]=C + [CH2]N=C(CCC#N)OC	90.5
C-H	C=CCN=C(C[CH]C#N)OC + [H]	93.2
C-H	C=CCN=C([CH]CC#N)OC + [H]	94.7
C-C	C=CCN=[C]OC + [CH2]CC#N	94.8
C-O	C=CCN=[C]CCC#N + C[O]	95.6
C-H	[CH2]OC(CCC#N)=NCC=C + [H]	99.5
C-H	C=[C]CN=C(CCC#N)OC + [H]	108.4
C-H	[CH]=CCN=C(CCC#N)OC + [H]	111.6
C-C	[CH2]CC(=NCC=C)OC + [C]#N	121.0

**O=C1NCC1C(F)(F)F**

bond	radicals formed	bond dissociation enthalpy (kcal/mol)
C-C	O=C1[CH]CN1 + F[C](F)F	98.4
C-H	O=C1N[CH]C1C(F)(F)F + [H]	98.8
C-H	O=C1NC[C]1C(F)(F)F + [H]	104.1
N-H	O=C1[N]CC1C(F)(F)F + [H]	109.3
C-F	O=C1NCC1[C](F)F + [F]	126.5

**FC(F)(F)c1nccc(-c2ccccc2)n1**

bond	radicals formed	bond dissociation enthalpy (kcal/mol)
C-C	F[C](F)F + [c]1nccc(-c2ccccc2)n1	103.5
C-H	FC(F)(F)c1n[c]cc(-c2ccccc2)n1 + [H]	108.0
C-H	FC(F)(F)c1nccc(-c2[c]cccc2)n1 + [H]	111.6
C-H	FC(F)(F)c1nccc(-c2c[c]ccc2)n1 + [H]	113.0
C-H	FC(F)(F)c1nccc(-c2cc[c]cc2)n1 + [H]	113.1
C-H	FC(F)(F)c1nc[c]c(-c2ccccc2)n1 + [H]	113.5
C-C	FC(F)(F)c1n[c]ccn1 + [c]1ccccc1	115.9
C-F	[F] + F[C](F)c1nccc(-c2ccccc2)n1	118.1

**CCN=CCF**

bond	radicals formed	bond dissociation enthalpy (kcal/mol)
C-N	[CH2]C + [N]=CCF	76.4
C-C	[CH3] + [CH2]N=CCF	78.4
C-H	C[CH]N=CCF + [H]	85.2
C-H	CCN=C[CH]F + [H]	87.4
C-C	[CH]=NCC + [CH2]F	89.8
C-H	CCN=[C]CF + [H]	97.4
C-F	[CH2]C=NCC + [F]	99.4
C-H	[CH2]CN=CCF + [H]	102.3

**OCc1cc[nH]c1O**

bond	radicals formed	bond dissociation enthalpy (kcal/mol)
O-H	[O]c1[nH]ccc1CO + [H]	68.4
N-H	OCC1=C(O)[N]C=C1 + [H]	83.0
C-O	[OH] + [CH2]c1cc[nH]c1O	84.4
C-H	O[CH]c1cc[nH]c1O + [H]	86.3
O-H	[O]Cc1cc[nH]c1O + [H]	103.9
C-C	[CH2]O + Oc1[c]cc[nH]1	109.6
C-H	OCc1[c]c[nH]c1O + [H]	119.1
C-O	OCc1[c][nH]cc1 + [OH]	119.2
C-H	OCc1c[c][nH]c1O + [H]	119.7

**CC#CC(COC(F)(F)F)N=O**

bond	radicals formed	bond dissociation enthalpy (kcal/mol)
C-N	CC#C[CH]COC(F)(F)F + [N]=O	26.7
C-C	CC#C[CH]N=O + [CH2]OC(F)(F)F	56.7
C-H	CC#C[C](COC(F)(F)F)N=O + [H]	68.4
C-H	[CH2]C#CC(COC(F)(F)F)N=O + [H]	91.3
C-C	[C]#CC + O=N[CH]COC(F)(F)F	93.9
C-O	CC#CC(C[O])N=O + F[C](F)F	104.3
C-C	[CH3] + [C]#CC(COC(F)(F)F)N=O	127.8
C-F	CC#CC(CO[C](F)F)N=O + [F]	128.1

**C=CC(Br)CNC(C)=O**

bond	radicals formed	bond dissociation enthalpy (kcal/mol)
C-Br	C=C[CH]CNC(C)=O + [Br]	59.5
C-C	C=C[CH]Br + [CH2]NC(C)=O	70.9
C-H	C=C[C](Br)CNC(C)=O + [H]	86.6
C-C	C=CC(Br)CN[C]=O + [CH3]	89.4
C-N	[CH2]C(Br)C=C + CC([NH])=O	94.8
C-N	C=CC(Br)C[NH] + C[C]=O	98.1
C-H	[CH2]C(=O)NCC(Br)C=C + [H]	98.5
C-C	[CH]=C + CC(=O)NC[CH]Br	101.6
C-H	C=[C]C(Br)CNC(C)=O + [H]	107.5
N-H	C=CC(Br)C[N]C(C)=O + [H]	109.5
C-H	[CH]=CC(Br)CNC(C)=O + [H]	112.0